Reaction enthalpies from bond strengths, computed (isolated molecules, 298.15 K, bond dissociation enthalpies in kcal/mol, ±0.6 kcal/mol)

C#Cc1cccc(C(=O)OCc2ccccc2)c1 + hydrogen sulfide (S) -> C#Cc1cccc(S)c1 + O=COCc1ccccc1: ΔH 11.8 kcal/mol
  broken: C-C in C#Cc1cccc(C(=O)OCc2ccccc2)c1 107.3, S-H in hydrogen sulfide (S) 90.9
  formed: C-S in C#Cc1cccc(S)c1 87.7, C-H in O=COCc1ccccc1 98.7

C=CCOC(=O)c1cccc(C(C)(C)C)c1 + hydrogen ([H][H]) -> C=CCOC(=O)c1ccccc1 + isobutane (CC(C)C): ΔH -6.7 kcal/mol
  broken: C-C in C=CCOC(=O)c1cccc(C(C)(C)C)c1 98.9, H-H in hydrogen ([H][H]) 104.1
  formed: C-H in C=CCOC(=O)c1ccccc1 112.9, C-H in isobutane (CC(C)C) 96.8

C=CCOC(=O)c1cccc(C(C)=O)c1 + hydrogen chloride (Cl) -> C=CCOC(=O)c1ccc(Cl)c(C(C)=O)c1 + hydrogen ([H][H]): ΔH 19.4 kcal/mol
  broken: C-H in C=CCOC(=O)c1cccc(C(C)=O)c1 112.4, Cl-H in hydrogen chloride (Cl) 103.0
  formed: C-Cl in C=CCOC(=O)c1ccc(Cl)c(C(C)=O)c1 91.9, H-H in hydrogen ([H][H]) 104.1

C=CCOC(=O)c1cccc(C)c1 + chloromethane (CCl) -> C=CCOC(C)=O + Cc1cccc(Cl)c1: ΔH -0.1 kcal/mol
  broken: C-C in C=CCOC(=O)c1cccc(C)c1 107.5, C-Cl in chloromethane (CCl) 83.6
  formed: C-C in C=CCOC(C)=O 94.2, C-Cl in Cc1cccc(Cl)c1 97.0

C=CCOC(=O)c1cccc(C=C)c1 + chloromethane (CCl) -> C=Cc1cccc(C(=O)OCC)c1 + vinyl chloride (C=CCl): ΔH -1.9 kcal/mol
  broken: C-C in C=CCOC(=O)c1cccc(C=C)c1 99.2, C-Cl in chloromethane (CCl) 83.6
  formed: C-C in C=Cc1cccc(C(=O)OCC)c1 90.1, C-Cl in vinyl chloride (C=CCl) 94.6